Calculated enthalpies of homolysis (isolated molecules, 298.15 K, ±2 kJ/mol)

**CCCC=CC[N+](=O)[O-]**

| bond | radicals formed | enthalpy of homolysis (kJ/mol) |
| --- | --- | --- |
| C-H | CCCC=[C]C[N+](=O)[O-] + hydrogen atom, [H] | 464.4 |
| C-H | CCC[C]=CC[N+](=O)[O-] + hydrogen atom, [H] | 453.6 |
| C-C | [CH2]CC + [CH]=CC[N+](=O)[O-] | 427.9 |
| C-C | [CH]=CCCC + [CH2][N+](=O)[O-] | 424.7 |
| C-H | [CH2]CCC=CC[N+](=O)[O-] + hydrogen atom, [H] | 424.7 |
| C-H | C[CH]CC=CC[N+](=O)[O-] + hydrogen atom, [H] | 414.5 |
| C-C | methyl radical, [CH3] + [CH2]CC=CC[N+](=O)[O-] | 376.6 |
| C-H | CC[CH]C=CC[N+](=O)[O-] + hydrogen atom, [H] | 357.7 |
| C-H | CCCC=C[CH][N+](=O)[O-] + hydrogen atom, [H] | 348.4 |
| C-C | ethyl radical, [CH2]C + [CH2]C=CC[N+](=O)[O-] | 312.6 |
| C-N | [CH2]C=CCCC + O=[N+][O-] | 195.5 |

**C=C(C)C(CO)=NO**

| bond | radicals formed | enthalpy of homolysis (kJ/mol) |
| --- | --- | --- |
| C-H | [CH]=C(C)C(CO)=NO + hydrogen atom, [H] | 465.0 |
| C-C | C=[C]C + OC[C]=NO | 449.6 |
| O-H | C=C(C)C(C[O])=NO + hydrogen atom, [H] | 446.4 |
| C-C | C=[C]C(CO)=NO + methyl radical, [CH3] | 391.4 |
| C-C | C=C(C)[C]=NO + [CH2]O | 378.9 |
| C-H | [CH2]C(=C)C(CO)=NO + hydrogen atom, [H] | 378.2 |
| O-H | C=C(C)C(CO)=N[O] + hydrogen atom, [H] | 348.9 |
| C-O | [CH2]C(=NO)C(=C)C + hydroxyl radical, [OH] | 343.3 |
| C-H | C=C(C)C([CH]O)=NO + hydrogen atom, [H] | 336.9 |
| N-O | C=C(C)C(=[N])CO + hydroxyl radical, [OH] | 262.3 |

**O=C(S)CC1CC1**

| bond | radicals formed | enthalpy of homolysis (kJ/mol) |
| --- | --- | --- |
| C-H | O=C(S)CC1[CH]C1 + hydrogen atom, [H] | 455.6 |
| C-H | O=C(S)C[C]1CC1 + hydrogen atom, [H] | 445.3 |
| C-C | [CH2]C(=O)S + [CH]1CC1 | 391.8 |
| S-H | O=C([S])CC1CC1 + hydrogen atom, [H] | 371.2 |
| C-H | O=C(S)[CH]C1CC1 + hydrogen atom, [H] | 370.5 |
| C-C | O=[C]S + [CH2]C1CC1 | 327.7 |
| C-S | O=[C]CC1CC1 + sulfanyl radical, [SH] | 310.8 |

**C#CC(CC(C)=O)C(=O)NCS**

| bond | radicals formed | enthalpy of homolysis (kJ/mol) |
| --- | --- | --- |
| C-H | [C]#CC(CC(C)=O)C(=O)NCS + hydrogen atom, [H] | 559.2 |
| C-C | [C]#C + CC(=O)C[CH]C(=O)NCS | 496.2 |
| N-H | C#CC(CC(C)=O)C(=O)[N]CS + hydrogen atom, [H] | 456.4 |
| C-N | C#CC([C]=O)CC(C)=O + [NH]CS | 418.1 |
| C-H | C#CC(CC([CH2])=O)C(=O)NCS + hydrogen atom, [H] | 403.8 |
| C-H | C#CC([CH]C(C)=O)C(=O)NCS + hydrogen atom, [H] | 394.5 |
| C-N | C#CC(CC(C)=O)C([NH])=O + [CH2]S | 387.2 |
| C-H | C#CC(CC(C)=O)C(=O)N[CH]S + hydrogen atom, [H] | 385.0 |
| S-H | C#CC(CC(C)=O)C(=O)NC[S] + hydrogen atom, [H] | 370.9 |
| C-C | C#CC(C[C]=O)C(=O)NCS + methyl radical, [CH3] | 359.9 |
| C-C | C#CC([CH2])C(=O)NCS + acetyl radical, C[C]=O | 358.5 |
| C-H | C#C[C](CC(C)=O)C(=O)NCS + hydrogen atom, [H] | 351.9 |
| C-C | C#C[CH]CC(C)=O + O=[C]NCS | 329.0 |
| C-C | C#C[CH]C(=O)NCS + [CH2]C(C)=O | 295.4 |
| C-S | C#CC(CC(C)=O)C(=O)N[CH2] + sulfanyl radical, [SH] | 287.7 |

**C#CC1=CC2CCC1C2**

| bond | radicals formed | enthalpy of homolysis (kJ/mol) |
| --- | --- | --- |
| C-C | [C]#C + [C]1=CC2CCC1C2 | 599.7 |
| C-H | [C]#CC1=CC2CCC1C2 + hydrogen atom, [H] | 534.5 |
| C-H | C#CC1=[C]C2CCC1C2 + hydrogen atom, [H] | 480.7 |
| C-H | C#CC1=CC2CC[C]1C2 + hydrogen atom, [H] | 456.8 |
| C-H | C#CC1=C[C]2CCC1C2 + hydrogen atom, [H] | 453.2 |
| C-H | C#CC1=CC2[CH]C1CC2 + hydrogen atom, [H] | 438.4 |
| C-H | C#CC1=CC2C[CH]C1C2 + hydrogen atom, [H] | 416.1 |
| C-H | C#CC1=CC2[CH]CC1C2 + hydrogen atom, [H] | 414.5 |

**CC(=O)CCC[N+](=O)[O-]**

| bond | radicals formed | enthalpy of homolysis (kJ/mol) |
| --- | --- | --- |
| C-H | CC(=O)C[CH]C[N+](=O)[O-] + hydrogen atom, [H] | 420.3 |
| C-H | CC(=O)CC[CH][N+](=O)[O-] + hydrogen atom, [H] | 408.9 |
| C-H | [CH2]C(=O)CCC[N+](=O)[O-] + hydrogen atom, [H] | 404.6 |
| C-H | CC(=O)[CH]CC[N+](=O)[O-] + hydrogen atom, [H] | 392.2 |
| C-C | [CH2]CC(C)=O + [CH2][N+](=O)[O-] | 385.6 |
| C-C | [CH2]C(C)=O + [CH2]C[N+](=O)[O-] | 363.8 |
| C-C | methyl radical, [CH3] + O=[C]CCC[N+](=O)[O-] | 361.7 |
| C-C | acetyl radical, C[C]=O + [CH2]CC[N+](=O)[O-] | 357.6 |
| C-N | [CH2]CCC(C)=O + O=[N+][O-] | 266.1 |